Bond lengths and angles of O[C@H]1C[C@H]1c1cccs1 (calculated, gas phase, atoms numbered as in the SMILES, hydrogens last)

bond,length (Å)
O1-C2,1.392
C2-C3,1.490
C3-C4,1.511
C4-C5,1.475
C5:C6,1.366
C6:C7,1.423
C7:C8,1.364
C8:S9,1.714
C4-C2,1.513
S9:C5,1.727

angle,value (degrees)
O1-C2-C3,116.3
O1-C2-C4,119.0
C3-C2-C4,60.4
C2-C3-C4,60.6
C3-C4-C5,119.9
C3-C4-C2,59.0
C5-C4-C2,118.9
C4-C5-C6,129.7
C4-C5-S9,119.8
C6-C5-S9,110.5
C5-C6-C7,113.2
C6-C7-C8,112.6
C7-C8-S9,111.3
C8-S9-C5,92.4